Conformers (calculated, gas phase, atoms numbered as in the SMILES, hydrogens last, ±0.4 kJ/mol)

COC(=O)c1ncc2nnsc2c1NC(=O)Nc1nnsn1:

| conformer | shape | relative energy (kJ/mol) |
| --- | --- | --- |
| 1 | C1-O2-C3-O4 1°; O2-C3-C5-N6 21°; C12-C13-N14-C15 -37°; C13-N14-C15-O16 1°; N14-C15-N17-C18 -4°; hydrogen bond N14-H···O4 1.90 Å; hydrogen bond N14-H···N22 2.07 Å | 0.00 |
| 2 | C1-O2-C3-O4 1°; O2-C3-C5-N6 17°; C12-C13-N14-C15 -37°; C13-N14-C15-O16 -1°; N14-C15-N17-C18 -5°; hydrogen bond N14-H···O4 1.91 Å; hydrogen bond N14-H···N19 2.05 Å | 5.44 |
| 3 | C1-O2-C3-O4 1°; O2-C3-C5-N6 -134°; C12-C13-N14-C15 -38°; C13-N14-C15-O16 0°; N14-C15-N17-C18 1°; hydrogen bond N14-H···N19 1.99 Å | 12.87 |
| 4 | C1-O2-C3-O4 0°; O2-C3-C5-N6 -12°; C12-C13-N14-C15 30°; C13-N14-C15-O16 -1°; N14-C15-N17-C18 -178°; hydrogen bond N14-H···O4 1.76 Å | 14.36 |

COC(=O)c1nccc(C(=O)CCS(C)(=O)=O)n1:

| conformer | shape | relative energy (kJ/mol) |
| --- | --- | --- |
| 1 | C1-O2-C3-O4 0°; O2-C3-C5-N6 -12°; C8-C9-C10-O11 2°; C9-C10-C12-C13 110°; C10-C12-C13-S14 -65° | 0.00 |
| 2 | C1-O2-C3-O4 0°; O2-C3-C5-N6 164°; C8-C9-C10-O11 1°; C9-C10-C12-C13 113°; C10-C12-C13-S14 -66° | 5.74 |
| 3 | C1-O2-C3-O4 0°; O2-C3-C5-N6 -162°; C8-C9-C10-O11 -8°; C9-C10-C12-C13 -62°; C10-C12-C13-S14 -46° | 8.84 |
| 4 | C1-O2-C3-O4 0°; O2-C3-C5-N6 -16°; C8-C9-C10-O11 -8°; C9-C10-C12-C13 -170°; C10-C12-C13-S14 71° | 9.52 |
| 5 | C1-O2-C3-O4 0°; O2-C3-C5-N6 -178°; C8-C9-C10-O11 9°; C9-C10-C12-C13 164°; C10-C12-C13-S14 -69° | 11.10 |

COC(=O)c1ncccc1Nc1cccs1:

| conformer | shape | relative energy (kJ/mol) |
| --- | --- | --- |
| 1 | C1-O2-C3-O4 0°; O2-C3-C5-N6 -1°; C9-C10-N11-C12 -8°; C10-N11-C12-C13 99°; hydrogen bond N11-H···O4 1.87 Å | 0.00 |
| 2 | C1-O2-C3-O4 -1°; O2-C3-C5-N6 163°; C9-C10-N11-C12 -14°; C10-N11-C12-C13 103° | 19.51 |